Bond lengths and angles of CS(=O)(=O)CCO[C@H]1OCCCS1, computed (isolated molecules, atoms numbered as in the SMILES, hydrogens last):

bond: length (Å)
- C1-S2: 1.764
- S2=O3: 1.436
- S2=O4: 1.435
- S2-C5: 1.785
- C5-C6: 1.508
- C6-O7: 1.424
- O7-C8: 1.378
- C8-O9: 1.396
- O9-C10: 1.423
- C10-C11: 1.518
- C11-C12: 1.521
- C12-S13: 1.813
- S13-C8: 1.814
- C1-H14: 1.086
- C1-H15: 1.085
- C1-H16: 1.088
- C5-H17: 1.089
- C5-H18: 1.090
- C6-H19: 1.090
- C6-H20: 1.093
- C8-H21: 1.101
- C10-H22: 1.097
- C10-H23: 1.087
- C11-H24: 1.090
- C11-H25: 1.092
- C12-H26: 1.092
- C12-H27: 1.088

angle: value (degrees)
- C1-S2-O3: 108.3
- C1-S2-O4: 107.7
- C1-S2-C5: 105.8
- O3-S2-O4: 120.1
- O3-S2-C5: 107.5
- O4-S2-C5: 106.6
- S2-C5-C6: 113.7
- C5-C6-O7: 107.5
- C6-O7-C8: 113.3
- O7-C8-O9: 109.2
- O7-C8-S13: 105.5
- O9-C8-S13: 113.1
- C8-O9-C10: 112.2
- O9-C10-C11: 111.9